Conformers, calculated (isolated molecules, atoms numbered as in the SMILES, hydrogens last, ±0.4 kJ/mol)

C#Cc1cc(C(C)=O)n[nH]1

conformer: shape, ΔE (kJ/mol)
- 1: C4-C5-C6-C7 180°, 0.00
- 2: C4-C5-C6-C7 1°, 16.73

16
C#Cc1cc(C(C)=O)n[nH]1 conformer 1, 0.00 kJ/mol
C -3.5776 -0.6225 2.2098
C -2.5781 -0.4378 1.5605
C -1.4122 -0.2157 0.7867
C -0.0722 -0.3777 1.0656
C 0.5841 0.0150 -0.1166
C 2.0435 0.0360 -0.3631
C 2.5112 0.4952 -1.7147
O 2.8065 -0.3127 0.5148
N -0.2817 0.3931 -1.0614
N -1.4766 0.2455 -0.4950
H -4.4512 -0.7897 2.7898
H 0.3732 -0.7248 1.9789
H 3.5954 0.4650 -1.7437
H 2.0916 -0.1446 -2.4897
H 2.1519 1.5045 -1.9103
H -2.3078 0.4711 -1.0117

16
C#Cc1cc(C(C)=O)n[nH]1 conformer 2, 16.73 kJ/mol
C -2.4579 -2.6681 -1.7742
C -1.6100 -1.8853 -1.4228
C -0.6083 -0.9677 -1.0219
C -0.4337 -0.2356 0.1350
C 0.7549 0.4947 -0.0763
C 1.4152 1.4533 0.8483
C 0.7374 1.6612 2.1789
O 2.4353 2.0296 0.5465
N 1.2798 0.2331 -1.2773
N 0.4446 -0.6448 -1.8216
H -3.2073 -3.3568 -2.0767
H -1.0787 -0.2374 0.9945
H 1.3006 2.3877 2.7551
H -0.2829 2.0161 2.0323
H 0.6828 0.7185 2.7242
H 0.6282 -0.9984 -2.7440

C#Cc1cc(C(N)=O)[nH]n1

- 1: C4-C5-C6-N7 0°; C5-C6-N7-H13 179°, 0.00
- 2: C4-C5-C6-N7 -159°; C5-C6-N7-H13 32°, 18.07

15
C#Cc1cc(C(N)=O)[nH]n1 conformer 1, 0.00 kJ/mol
C -0.0004 3.9716 -0.6396
C 0.0565 2.7681 -0.6796
C 0.1118 1.3462 -0.6805
C -0.1088 0.4801 0.4106
C 0.0604 -0.7842 -0.1148
C -0.0111 -2.1643 0.4066
N -0.3072 -2.2878 1.7201
O 0.1950 -3.1131 -0.3300
N 0.3576 -0.6127 -1.4204
N 0.3974 0.6618 -1.7974
H -0.0466 5.0318 -0.6187
H -0.3535 0.7627 1.4186
H -0.3860 -3.2112 2.1032
H -0.5028 -1.4922 2.2951
H 0.5377 -1.3568 -2.0732

15
C#Cc1cc(C(N)=O)[nH]n1 conformer 2, 18.07 kJ/mol
C 1.6642 0.1827 -3.7755
C 1.1609 0.2724 -2.6837
C 0.5846 0.3309 -1.3835
C 0.6028 -0.6725 -0.3920
C -0.0913 -0.1299 0.6635
C -0.4122 -0.7128 1.9830
N -1.4784 -0.1310 2.6275
O 0.2495 -1.6039 2.4681
N -0.4786 1.1110 0.2658
N -0.0659 1.4241 -0.9654
H 2.1058 0.1164 -4.7384
H 1.0482 -1.6487 -0.4383
H -2.2282 0.2358 2.0678
H -1.7572 -0.6004 3.4729
H -0.9040 1.8259 0.8281

C#Cc1cc(C(N)=O)n[nH]1

- 1: C4-C5-C6-N7 -180°; C5-C6-N7-H13 -1°, 0.00
- 2: C4-C5-C6-N7 -20°; C5-C6-N7-H13 -23°, 24.83

15
C#Cc1cc(C(N)=O)n[nH]1 conformer 1, 0.00 kJ/mol
C -2.4344 -3.1861 0.0301
C -1.6913 -2.2365 0.0600
C -0.8133 -1.1255 0.1042
C -0.5306 -0.1340 -0.8131
C 0.4253 0.6715 -0.1736
C 1.0687 1.8881 -0.7298
N 1.9670 2.4764 0.0923
O 0.7894 2.2976 -1.8412
N 0.7198 0.2219 1.0472
N -0.0397 -0.8632 1.1942
H -3.0911 -4.0197 -0.0047
H -0.9451 -0.0028 -1.7948
H 2.1469 2.0958 1.0025
H 2.4291 3.3091 -0.2195
H -0.0008 -1.3926 2.0464

15
C#Cc1cc(C(N)=O)n[nH]1 conformer 2, 24.83 kJ/mol
C 2.2634 2.2333 2.2173
C 1.4589 1.5295 1.6580
C 0.5053 0.7041 1.0134
C 0.5268 0.0399 -0.1969
C -0.7140 -0.6268 -0.2601
C -1.2435 -1.5094 -1.3359
N -0.6182 -1.3469 -2.5440
O -2.1152 -2.3289 -1.1517
N -1.4519 -0.3928 0.8251
N -0.6987 0.4107 1.5723
H 2.9766 2.8510 2.7043
H 1.3415 0.0186 -0.8978
H -0.1487 -0.4836 -2.7444
H -1.0367 -1.8330 -3.3174
H -1.0456 0.7344 2.4576

C#Cc1cc(C=C)n[nH]1

- 1: C4-C5-C6-C7 0°, 0.00
- 2: C4-C5-C6-C7 180°, 3.40

15
C#Cc1cc(C=C)n[nH]1 conformer 1, 0.00 kJ/mol
C -0.1113 -2.5890 -2.9204
C -0.2010 -1.8763 -1.9510
C -0.3155 -1.0495 -0.8060
C 0.3649 0.0862 -0.4208
C -0.2037 0.4472 0.8210
C 0.1138 1.5652 1.6983
C 1.0585 2.4759 1.4517
N -1.1680 -0.4084 1.1737
N -1.2173 -1.3002 0.1796
H -0.0266 -3.2105 -3.7769
H 1.1531 0.5718 -0.9660
H -0.4820 1.6230 2.5998
H 1.6659 2.4374 0.5577
H 1.2447 3.2838 2.1423
H -1.8754 -2.0566 0.2169

15
C#Cc1cc(C=C)n[nH]1 conformer 2, 3.40 kJ/mol
C -2.3098 -1.0156 -3.1514
C -1.6169 -0.6594 -2.2301
C -0.8045 -0.2346 -1.1503
C -0.2978 -0.9074 -0.0556
C 0.4376 0.0593 0.6606
C 1.1757 -0.1415 1.9044
C 1.8617 0.8130 2.5370
N 0.3888 1.2483 0.0506
N -0.3626 1.0441 -1.0341
H -2.9179 -1.3379 -3.9598
H -0.4410 -1.9457 0.1832
H 1.1426 -1.1447 2.3102
H 2.3885 0.5995 3.4545
H 1.9048 1.8182 2.1430
H -0.5492 1.8044 -1.6622

C#Cc1cc(C=O)n[nH]1

- 1: C4-C5-C6-O7 0°, 0.00
- 2: C4-C5-C6-O7 -180°, 15.06

13
C#Cc1cc(C=O)n[nH]1 conformer 1, 0.00 kJ/mol
C 0.9153 3.2607 0.7024
C 0.5588 2.1458 0.4121
C 0.1346 0.8397 0.0639
C 0.4520 -0.4007 0.5740
C -0.3010 -1.3011 -0.2037
C -0.3677 -2.7640 -0.1196
O 0.2597 -3.4125 0.6866
N -1.0316 -0.6704 -1.1281
N -0.7534 0.6161 -0.9477
H 1.2338 4.2392 0.9647
H 1.1228 -0.6272 1.3815
H -1.0390 -3.2355 -0.8539
H -1.1844 1.3100 -1.5321

13
C#Cc1cc(C=O)n[nH]1 conformer 2, 15.06 kJ/mol
C 0.0873 -2.5621 -2.3167
C 0.0738 -1.6247 -1.5581
C 0.0631 -0.5153 -0.6781
C -0.2071 -0.4058 0.6706
C -0.0490 0.9652 0.9554
C -0.2300 1.6086 2.2678
O -0.0913 2.7872 2.4852
N 0.2945 1.6593 -0.1341
N 0.3543 0.7472 -1.0973
H 0.0979 -3.3935 -2.9772
H -0.4772 -1.2016 1.3408
H -0.5149 0.9089 3.0730
H 0.5986 1.0265 -2.0311

C#Cc1cc(OC(C)=O)[nH]n1

- 1: C4-C5-O6-C7 -180°; C5-O6-C7-C8 -180°; hydrogen bond N10-H···O9 2.07 Å, 0.00
- 2: C4-C5-O6-C7 1°; C5-O6-C7-C8 180°, 6.18
- 3: C4-C5-O6-C7 -83°; C5-O6-C7-C8 0°, 23.97

17
C#Cc1cc(OC(C)=O)[nH]n1 conformer 1, 0.00 kJ/mol
C -0.6373 1.6515 -4.4764
C -0.5228 1.3911 -3.3046
C -0.3756 1.0395 -1.9329
C 0.0316 -0.2103 -1.4152
C 0.0051 -0.0163 -0.0589
O 0.3230 -0.9505 0.8855
C 0.2608 -0.6608 2.2128
C 0.6621 -1.8567 3.0144
O -0.0698 0.4085 2.6489
N -0.3886 1.2536 0.1737
N -0.6295 1.9240 -0.9661
H -0.7409 1.8975 -5.5036
H 0.2986 -1.1033 -1.9474
H 1.6830 -2.1353 2.7624
H 0.0175 -2.6965 2.7656
H 0.5863 -1.6209 4.0691
H -0.5034 1.6848 1.0727

17
C#Cc1cc(OC(C)=O)[nH]n1 conformer 2, 6.18 kJ/mol
C -3.1682 0.5463 -3.3527
C -2.5517 0.2023 -2.3753
C -1.7904 -0.1734 -1.2325
C -0.5101 0.3181 -0.8709
C -0.2344 -0.3579 0.2907
O 0.7870 -0.4048 1.1898
C 1.8880 0.3937 1.0079
C 2.8574 0.1653 2.1235
O 2.0143 1.1435 0.0872
N -1.2820 -1.1659 0.5562
N -2.2561 -1.0723 -0.3656
H -3.7203 0.8391 -4.2103
H 0.0934 1.0407 -1.3799
H 3.1478 -0.8827 2.1477
H 3.7275 0.7929 1.9727
H 2.3826 0.4007 3.0735
H -1.3847 -1.7855 1.3381

17
C#Cc1cc(OC(C)=O)[nH]n1 conformer 3, 23.97 kJ/mol
C -1.9245 2.2538 3.0179
C -1.5383 1.3799 2.2827
C -1.0377 0.3677 1.4165
C 0.3087 0.1725 1.0239
C 0.2485 -0.9127 0.1906
O 1.2053 -1.6142 -0.4680
C 1.6815 -1.1478 -1.6876
C 1.0920 0.1336 -2.1984
O 2.5185 -1.7948 -2.2325
N -1.0438 -1.3006 0.1218
N -1.8550 -0.5364 0.8715
H -2.2782 3.0170 3.6652
H 1.1752 0.7363 1.3141
H 1.3808 0.9605 -1.5530
H 0.0047 0.0924 -2.2083
H 1.4722 0.2969 -3.1998
H -1.4100 -2.1040 -0.3565